Bonds broken and formed, computed (gas phase, 298.15 K, bond dissociation enthalpies in kJ/mol, machine-learned potential, ±1.8 kJ/mol)

C=NCCC + Br (hydrogen bromide) → C=NCC(C)Br + [H][H] (hydrogen); broken C-H in C=NCCC 418.1, Br-H in Br (hydrogen bromide) 364.7; formed C-Br in C=NCC(C)Br 302.1, H-H in [H][H] (hydrogen) 435.4; ΔH 782.8 - 737.5 = 45.3 kJ/mol

C=NCCF + C (methane) → C=NC + CCF; broken N-C in C=NCCF 310.7, C-H in C (methane) 438.0; formed N-C in C=NC 304.0, C-H in CCF 430.6; ΔH 748.7 - 734.6 = 14.1 kJ/mol